Computed proton affinities of O=Cc1cccc(C(=O)OC[N+](=O)[O-])c1 (isolated molecules, 298.15 K, from a machine-learned potential, ±3 kJ/mol)

ion formed,atom,proton affinity (kJ/mol)
O=C(OC[N+](=O)[O-])c1cccc(C=[OH+])c1,O,812.7
O=Cc1cccc(C(=[OH+])OC[N+](=O)[O-])c1,O,794.5